# Acidities (calculated, isolated molecules, 298.15 K, ±2 kJ/mol)

## CS(=O)(=O)CNS(C)(=O)=O

| ion formed | atom | deprotonation enthalpy (kJ/mol) |
| --- | --- | --- |
| CS(=O)(=O)C[N-]S(C)(=O)=O | N | 1382.6 |
| [CH2-]S(=O)(=O)CNS(C)(=O)=O | C | 1470.1 |
| CS(=O)(=O)[CH-]NS(C)(=O)=O | C | 1470.1 |
| [CH2-]S(=O)(=O)NCS(C)(=O)=O | C | 1483.1 |

## c1cc2[nH]cnc2cn1

| ion formed | atom | deprotonation enthalpy (kJ/mol) |
| --- | --- | --- |
| c1cc2[n-]cnc2cn1 | N | 1398.4 |